Enthalpies of isomers (calculated, isolated molecules, 298.15 K):

**C5H11NO3S2 (±2 kJ/mol)**

isomer: ΔH relative to the lowest isomer listed (kJ/mol)
CSCS(=O)(=O)NCC(C)=O: 0.0
CSCN(C=O)CS(C)(=O)=O: 6.6
CSCNS(=O)(=O)CC(C)=O: 7.6
CSCOC(=N)CS(C)(=O)=O: 43.9

**C13H19Br2FN2O3 (±1.3 kJ/mol)**

NC(=O)[C@@H]1C[C@@H]2C[C@](NCO)(OC3(F)CC3)C[C@H](Br)[C@@]21Br: 0.0
NC(=O)[C@@H]1C[C@@H]2C[C@](NCO)(OC3(F)CC3)C[C@@H](Br)[C@@]21Br: 2.3
NC(=O)[C@@H]1C[C@H]2C[C@@](NCO)(OC3(F)CC3)C[C@@H](Br)[C@@]21Br: 21.7
NC(=O)[C@@H]1C[C@@H]2C[C@@](NCO)(OC3(F)CC3)C[C@@H](Br)[C@]21Br: 42.8

**C4H7N3O (±1.5 kJ/mol)**

NCc1nc(O)c[nH]1: 0.0
N#CCNC(=O)CN: 2.9
NC(=O)C1=NNCC1: 35.3
COc1c[nH]c(N)n1: 38.5
N#CC(N)(N)CC=O: 59.1
COc1nnc(C)[nH]1: 64.6
NCc1cc(O)[nH]n1: 71.3
OCCc1cn[nH]n1: 91.8
CCOc1cn[nH]n1: 121.6
CCCC(=O)N=[N+]=[N-]: 125.8
N#CCC/C(N)=N/O: 128.3
C#CCNC(=O)NN: 202.1

**C4H4ClNO (±0.7 kJ/mol)**

C#CC/C(Cl)=N/O: 0.0
C#CC/C(Cl)=N\O: 10.8

**C6H9ClFNO2 (±0.9 kJ/mol)**

O[C@@H]1NCC[C@@]2(F)O[C@@H](Cl)[C@@H]12: 0.0
O[C@@H]1NCC[C@@]2(F)O[C@@H](Cl)[C@H]12: 54.6
O[C@@H]1NCC[C@]2(F)O[C@@H](Cl)[C@@H]12: 62.8
O[C@@H]1NCC[C@@]2(F)O[C@H](Cl)[C@H]12: 64.2

**C6H9ClO2S (±1.9 kJ/mol)**

CC(=O)CC(=S)OCCCl: 0.0
O=C(C[C@@H]1CO1)SCCCl: 62.0
CS(=O)(=O)/C=C/C=C/CCl: 85.5
C[S@@](=O)CC(=O)/C=C/CCl: 87.2